**Bond dissociation enthalpy by substituent (calculated, gas phase, 298.15 K, ±0.5 kcal/mol)**

substituent	molecule	product	bond dissociation enthalpy (kcal/mol)
acetamido	CC(=O)NCNCCO	CC(=O)N[CH]NCCO + [H]	90.7
aminomethyl	NCCNCCO	NC[CH]NCCO + [H]	90.7
methyl	CCNCCO	C[CH]NCCO + [H]	92.4
hydroxymethyl	OCCNCCO	OC[CH]NCCO + [H]	92.7
tert-butyl	CC(C)(C)CNCCO	CC(C)(C)[CH]NCCO + [H]	93.0
dimethylamino	CN(C)CNCCO	CN(C)[CH]NCCO + [H]	94.2
hydroxy	OCCNCO	O[CH]NCCO + [H]	95.3
bromo	OCCNCBr	OCCN[CH]Br + [H]	96.9

substituent	molecule	product	bond dissociation enthalpy (kcal/mol)
tert-butyl	CC(=O)Nc1cc(C(C)(C)C)on1	CC(=O)Nc1[c]c(C(C)(C)C)on1 + [H]	121.8
cyclopropyl	CC(=O)Nc1cc(C2CC2)on1	CC(=O)Nc1[c]c(C2CC2)on1 + [H]	121.8
methylthio	CSc1cc(NC(C)=O)no1	CSc1[c]c(NC(C)=O)no1 + [H]	122.0
methoxycarbonyl	COC(=O)c1cc(NC(C)=O)no1	COC(=O)c1[c]c(NC(C)=O)no1 + [H]	122.9
cyano	CC(=O)Nc1cc(C#N)on1	CC(=O)Nc1[c]c(C#N)on1 + [H]	122.9
acetoxy	CC(=O)Nc1cc(OC(C)=O)on1	CC(=O)Nc1[c]c(OC(C)=O)on1 + [H]	123.0
formyl	CC(=O)Nc1cc(C=O)on1	CC(=O)Nc1[c]c(C=O)on1 + [H]	123.0
fluoro	CC(=O)Nc1cc(F)on1	CC(=O)Nc1[c]c(F)on1 + [H]	123.5